Bonds broken and formed, calculated (gas phase, 298.15 K, bond dissociation enthalpies in kJ/mol, from a machine-learned potential, ±2 kJ/mol)

CSc1cc(S(C)(=O)=O)n[nH]1 + hydrogen chloride (Cl) -> CSc1[nH]nc(S(C)(=O)=O)c1Cl + hydrogen ([H][H])
Broken: C-H in CSc1cc(S(C)(=O)=O)n[nH]1 515, Cl-H in hydrogen chloride (Cl) 431
Formed: C-Cl in CSc1[nH]nc(S(C)(=O)=O)c1Cl 426, H-H in hydrogen ([H][H]) 435
ΔH = 946 - 861 = 85 kJ/mol